Calculated conformers (isolated molecules, atoms numbered as in the SMILES, hydrogens last, from a machine-learned potential, ±0.4 kJ/mol)

CC(=O)O[C@@H](CCO)c1ccccc1

conformer: shape, energy above the lowest (kJ/mol)
1: C1-C2-O4-C5 177°; C2-O4-C5-C6 98°; O4-C5-C6-C7 -64°; C5-C6-C7-O8 -60°; C6-C7-O8-H23 80°; hydrogen bond O8-H···O3 2.00 Å, 0.00
2: C1-C2-O4-C5 176°; C2-O4-C5-C6 160°; O4-C5-C6-C7 -56°; C5-C6-C7-O8 79°; C6-C7-O8-H23 -49°, 10.44
3: C1-C2-O4-C5 176°; C2-O4-C5-C6 156°; O4-C5-C6-C7 61°; C5-C6-C7-O8 -72°; C6-C7-O8-H23 44°, 12.25
4: C1-C2-O4-C5 -175°; C2-O4-C5-C6 85°; O4-C5-C6-C7 62°; C5-C6-C7-O8 -69°; C6-C7-O8-H23 54°, 13.29
5: C1-C2-O4-C5 179°; C2-O4-C5-C6 85°; O4-C5-C6-C7 176°; C5-C6-C7-O8 58°; C6-C7-O8-H23 180°, 13.71

CC(=O)O[C@@H](CN)c1ccccc1

1: C1-C2-O4-C5 176°; C2-O4-C5-C6 158°; O4-C5-C6-N7 -61°; C5-C6-N7-H20 55°; O4-C5-C8-C9 127°, 0.00
2: C1-C2-O4-C5 176°; C2-O4-C5-C6 159°; O4-C5-C6-N7 -179°; C5-C6-N7-H20 -58°; O4-C5-C8-C9 129°, 1.49
3: C1-C2-O4-C5 180°; C2-O4-C5-C6 85°; O4-C5-C6-N7 61°; C5-C6-N7-H20 -58°; O4-C5-C8-C9 -25°, 1.56
4: C1-C2-O4-C5 179°; C2-O4-C5-C6 84°; O4-C5-C6-N7 180°; C5-C6-N7-H20 168°; O4-C5-C8-C9 -46°, 3.24
5: C1-C2-O4-C5 -172°; C2-O4-C5-C6 95°; O4-C5-C6-N7 -55°; C5-C6-N7-H20 -179°; O4-C5-C8-C9 143°, 3.99

CC(=O)O[C@@H](Cc1ccccc1)c1ccccc1

1: C1-C2-O4-C5 179°; C2-O4-C5-C6 82°; O4-C5-C6-C7 -176°; C5-C6-C7-C8 -96°; O4-C5-C13-C14 142°, 0.00
2: C1-C2-O4-C5 176°; C2-O4-C5-C6 160°; O4-C5-C6-C7 -175°; C5-C6-C7-C8 84°; O4-C5-C13-C14 -46°, 1.37
3: C1-C2-O4-C5 -180°; C2-O4-C5-C6 79°; O4-C5-C6-C7 56°; C5-C6-C7-C8 -90°; O4-C5-C13-C14 -30°, 2.05
4: C1-C2-O4-C5 180°; C2-O4-C5-C6 154°; O4-C5-C6-C7 -63°; C5-C6-C7-C8 94°; O4-C5-C13-C14 130°, 2.95